Calculated tautomeric equilibria (isolated molecules, 298.15 K, from a machine-learned potential, ±2 kJ/mol)

| tautomer A | tautomer B | ΔH (A to B) (kJ/mol) | ΔG (A to B) (kJ/mol) | B at equilibrium (%) |
| --- | --- | --- | --- | --- |
| OCC=C(O)NCF | O=C(CCO)NCF | -90.7 | -91.3 | >99 |
| OCCC(O)=NCF | O=C(CCO)NCF | -51.5 | -52.7 | >99 |
| OCCC(O)=NCO | O=C(CCO)NCO | -49.9 | -51.9 | >99 |
| OCC=C(O)NCO | O=C(CCO)NCO | -99.9 | -100.0 | >99 |
| OCC=C(O)NCS | O=C(CCO)NCS | -105.3 | -105.0 | >99 |
| OCCC(O)=NCS | O=C(CCO)NCS | -54.4 | -56.5 | >99 |
| OCC=C(O)NCc1ccccc1 | O=C(CCO)NCc1ccccc1 | -99.3 | -99.7 | >99 |
| OCCC(O)=NCc1ccccc1 | O=C(CCO)NCc1ccccc1 | -57.7 | -59.5 | >99 |
| OC(CCc1ccccc1)=NCC(F)(F)F | O=C(CCc1ccccc1)NCC(F)(F)F | -51.8 | -53.6 | >99 |
| OC(=CCc1ccccc1)NCC(F)(F)F | O=C(CCc1ccccc1)NCC(F)(F)F | -106.5 | -106.6 | >99 |
| OCCN=C(O)CCc1ccccc1 | O=C(CCc1ccccc1)NCCO | -55.8 | -60.2 | >99 |
| OCCNC(O)=CCc1ccccc1 | O=C(CCc1ccccc1)NCCO | -115.4 | -115.5 | >99 |